# Conformers, computed (isolated molecules, atoms numbered as in the SMILES, hydrogens last, from a machine-learned potential, ±0.1 kcal/mol)

## O=C(N[C@@H]1C[C@H]2SCC[C@@H]12)[C@@H]1CCCc2[nH]cnc21

conformer	shape	ΔE (kcal/mol)
1	O1-C2-N3-C4 5°; C2-N3-C4-C5 -176°; O1-C2-C11-C12 -9°; hydrogen bond N3-H···N18 2.15 Å	0.00
2	O1-C2-N3-C4 6°; C2-N3-C4-C5 -165°; O1-C2-C11-C12 -5°; hydrogen bond N3-H···N18 2.17 Å	0.13
3	O1-C2-N3-C4 -2°; C2-N3-C4-C5 173°; O1-C2-C11-C12 -35°; hydrogen bond N3-H···N18 1.97 Å	0.77
4	O1-C2-N3-C4 2°; C2-N3-C4-C5 54°; O1-C2-C11-C12 -27°; hydrogen bond N3-H···N18 1.97 Å	1.59

## C#CC[C@@H]1O[C@@H]1C(F)F

conformer	shape	ΔE (kcal/mol)
1	C2-C3-C4-O5 162°; O5-C6-C7-F8 -162°	0.00
2	C2-C3-C4-O5 -86°; O5-C6-C7-F8 92°	0.32
3	C2-C3-C4-O5 153°; O5-C6-C7-F8 -30°	1.14
4	C2-C3-C4-O5 -91°; O5-C6-C7-F8 -167°	1.70
5	C2-C3-C4-O5 -90°; O5-C6-C7-F8 -39°	2.41